## Bonds broken and formed (calculated, gas phase, 298.15 K, bond dissociation enthalpies in kJ/mol, ±2 kJ/mol)

CC(=O)Oc1cccc2cc(F)[nH]c12 + C → COC(C)=O + Fc1cc2ccccc2[nH]1
Broken: O-C in CC(=O)Oc1cccc2cc(F)[nH]c12 425.5, C-H in C 438.0
Formed: O-C in COC(C)=O 364.8, C-H in Fc1cc2ccccc2[nH]1 475.6
ΔH = 863.5 - 840.4 = 23.1 kJ/mol

O=CC(O)C(=O)OCc1ccccc1 + O → OCc1ccccc1 + O=CC(O)C(=O)O
Broken: C-O in O=CC(O)C(=O)OCc1ccccc1 330.0, O-H in O 496.4
Formed: C-O in OCc1ccccc1 340.2, O-H in O=CC(O)C(=O)O 473.9
ΔH = 826.4 - 814.1 = 12.3 kJ/mol

C=C(CC(C)=O)C1CC1 + N → C=C(N)C1CC1 + CC(C)=O
Broken: C-C in C=C(CC(C)=O)C1CC1 383.9, N-H in N 448.6
Formed: C-N in C=C(N)C1CC1 416.0, C-H in CC(C)=O 403.2
ΔH = 832.5 - 819.2 = 13.3 kJ/mol

NC(=O)c1cccnc1O + CCl → C + NC(=O)c1ccc(Cl)nc1O
Broken: H-C in NC(=O)c1cccnc1O 449.1, C-Cl in CCl 349.7
Formed: H-C in C 438.0, C-Cl in NC(=O)c1ccc(Cl)nc1O 386.8
ΔH = 798.8 - 824.8 = -26.0 kJ/mol